Calculated conformers of O=C(O)[C@@H]1CCC[C@@H](C(=O)OC2CCCCC2)C1 (isolated molecules, atoms numbered as in the SMILES, hydrogens last, ±0.1 kcal/mol)

conformer: shape | relative energy (kcal/mol)
1: O1-C2-O3-H19 0°; O1-C2-C4-C5 129°; C7-C8-C9-O10 25°; C8-C9-O11-C12 -176°; C9-O11-C12-C13 -157°; C2 on C4 axial; C9 on C8 equatorial; O11 on C12 equatorial | 0.00
2: O1-C2-O3-H19 0°; O1-C2-C4-C5 129°; C7-C8-C9-O10 8°; C8-C9-O11-C12 180°; C9-O11-C12-C13 -83°; C2 on C4 axial; C9 on C8 equatorial; O11 on C12 equatorial | 0.10
3: O1-C2-O3-H19 0°; O1-C2-C4-C5 128°; C7-C8-C9-O10 -82°; C8-C9-O11-C12 -177°; C9-O11-C12-C13 -83°; C2 on C4 axial; C9 on C8 equatorial; O11 on C12 equatorial | 0.79
4: O1-C2-O3-H19 0°; O1-C2-C4-C5 129°; C7-C8-C9-O10 38°; C8-C9-O11-C12 -177°; C9-O11-C12-C13 64°; C2 on C4 axial; C9 on C8 equatorial; O11 on C12 equatorial | 2.78
5: O1-C2-O3-H19 0°; O1-C2-C4-C5 129°; C7-C8-C9-O10 -100°; C8-C9-O11-C12 -177°; C9-O11-C12-C13 64°; C2 on C4 axial; C9 on C8 equatorial; O11 on C12 equatorial | 3.48